Bonds broken and formed, computed (gas phase, 298.15 K, bond dissociation enthalpies in kJ/mol, from a machine-learned potential, ±2 kJ/mol):

N#CC(N)C(=O)OCS + CCl -> CC(=O)OCS + N#CC(N)Cl; broken C-C in N#CC(N)C(=O)OCS 307, C-Cl in CCl 350; formed C-C in CC(=O)OCS 399, C-Cl in N#CC(N)Cl 277; ΔH 657 - 676 = -19 kJ/mol